A distorted molecule: calculated positions (Å), relaxed positions (Å), forces (kJ/mol/Å, ±0.9) and work on the way back, half of force times distance (kJ/mol); atoms in the order of the SMILES, hydrogens last

**C#C/C=N/CO**

atom x y z x0 y0 z0 Fx Fy Fz work
C1 -1.495 2.276 2.005 -1.411 2.116 2.011 1244.1 -1637.6 -1384.5 179.1
C2 -0.792 1.399 1.043 -0.833 1.382 1.248 -530.0 700.6 818.2 88.8
C3 0.095 0.453 0.301 -0.089 0.575 0.328 -537.7 377.0 424.9 78.2
N4 -0.475 -0.603 0.091 -0.460 -0.616 0.068 260.3 -487.8 -287.3 8.4
C5 0.616 -1.336 -0.974 0.322 -1.381 -0.857 -2841.2 -1706.3 1073.7 518.9
O6 1.440 -0.730 -1.309 1.435 -0.666 -1.362 1908.5 1378.6 -719.0 58.4
H7 -1.934 2.898 2.432 -1.934 2.744 2.688 -675.0 934.6 625.4 8.1
H8 0.696 1.109 -0.111 0.789 1.027 -0.125 449.4 161.5 -267.1 16.1
H9 -0.441 -1.683 -1.701 -0.348 -1.681 -1.667 270.5 107.0 48.3 13.5
H10 0.539 -2.415 -0.362 0.648 -2.279 -0.327 170.7 214.5 -107.3 22.0
H11 1.842 -1.338 -1.876 1.881 -1.217 -2.005 280.3 -42.0 -225.5 17.5

Sum of the work: 1009.0 kJ/mol. Energy above the relaxed shape: 942.4 kJ/mol